Conformers of C1C[C@H]2C[C@H]2[C@@H](/N=N/[C@H]2CC[C@@H]3CCS[C@@H]3C2)C1 (calculated, gas phase, atoms numbered as in the SMILES, hydrogens last, ±0.1 kcal/mol)

conformer: shape, ΔE (kcal/mol)
1: C5-C6-N7-N8 -114°; N7-N8-C9-C10 124°, 0.00
2: C5-C6-N7-N8 -110°; N7-N8-C9-C10 119°, 0.23
3: C5-C6-N7-N8 112°; N7-N8-C9-C10 109°, 1.26